## Bond dissociation enthalpy by substituent (calculated, gas phase, 298.15 K, machine-learned potential, ±0.6 kcal/mol)

substituent      molecule            product                   bond dissociation enthalpy (kcal/mol)
carbamoyl        NC(=O)CNC(=O)CF     [NH]CC(N)=O + O=[C]CF     99.3
methoxycarbonyl  COC(=O)CNC(=O)CF    COC(=O)C[NH] + O=[C]CF    100.2
formyl           O=CCNC(=O)CF        [NH]CC=O + O=[C]CF        100.6
dimethylamino    CN(C)CNC(=O)CF      CN(C)C[NH] + O=[C]CF      100.8
benzyl           O=C(CF)NCCc1ccccc1  O=[C]CF + [NH]CCc1ccccc1  101.3